Computed vibrations (isolated molecules, harmonic)

O=S(=O)(N[C@H]1CC[C@H]2[C@H]1NC[C@@H]2C#CCO)c1cnccc1Cl, C15H18ClN3O3S:

Harmonic vibrations (cm^-1): 34, 55, 65, 68, 78, 90, 97, 106, 132, 148, 155, 181, 207, 218, 224, 262, 264, 289, 292, 327, 349, 370, 405, 413, 438, 456, 477, 485, 519, 541, 556, 573, 589, 599, 623, 626, 665, 704, 718, 745, 767, 787, 791, 841, 848, 859, 906, 916, 950, 963, 965, 982, 1003, 1012, 1015, 1018, 1060, 1070, 1076, 1102, 1114, 1147, 1152, 1156, 1166, 1181, 1199, 1202, 1214, 1217, 1248, 1254, 1258, 1260, 1274, 1293, 1300, 1307, 1323, 1332, 1358, 1371, 1377, 1389, 1400, 1414, 1420, 1434, 1446, 1478, 1480, 1489, 1497, 1511, 1511, 1524, 1598, 1612, 2304, 2927, 3014, 3039, 3048, 3050, 3074, 3088, 3094, 3094, 3108, 3123, 3158, 3188, 3202, 3220, 3553, 3585, 3612
Zero-point energy: 858 kJ/mol
Entropy at 298.15 K (vibrations below 60 cm^-1 counted as 60): 626.5 J/(mol K)
Rotational constants (GHz): 0.305, 0.226, 0.177

O=S(=O)(N[C@H]1CC[C@H]2[C@@H]1NC[C@H]2C#CCO)c1cnccc1Cl, C15H18ClN3O3S:

Harmonic vibrations (cm^-1): 6, 16, 22, 34, 46, 55, 76, 105, 121, 132, 160, 175, 202, 213, 232, 246, 265, 286, 291, 312, 328, 358, 359, 387, 419, 443, 465, 481, 512, 530, 555, 569, 594, 597, 616, 646, 702, 705, 716, 745, 774, 780, 836, 846, 859, 873, 903, 918, 927, 942, 964, 985, 995, 1006, 1015, 1022, 1053, 1060, 1063, 1081, 1104, 1108, 1115, 1141, 1151, 1177, 1182, 1206, 1215, 1216, 1225, 1229, 1249, 1250, 1284, 1298, 1300, 1310, 1319, 1333, 1342, 1354, 1360, 1364, 1382, 1390, 1404, 1423, 1425, 1448, 1465, 1493, 1496, 1508, 1510, 1523, 1595, 1607, 2303, 3031, 3032, 3043, 3053, 3061, 3066, 3100, 3105, 3108, 3114, 3114, 3120, 3185, 3208, 3220, 3560, 3568, 3845
Zero-point energy: 855 kJ/mol
Entropy at 298.15 K (vibrations below 60 cm^-1 counted as 60): 645.1 J/(mol K)
Rotational constants (GHz): 0.484, 0.099, 0.096

CO[C@]12CCCC[C@@H]1C[C@@H](C=O)N2, C10H17NO2:

Harmonic vibrations (cm^-1): 50, 98, 115, 153, 186, 201, 214, 254, 292, 322, 354, 382, 392, 454, 494, 525, 573, 614, 656, 714, 752, 814, 820, 836, 859, 885, 910, 941, 958, 972, 1004, 1027, 1075, 1081, 1106, 1110, 1129, 1132, 1172, 1182, 1186, 1194, 1211, 1227, 1255, 1272, 1288, 1299, 1320, 1339, 1354, 1374, 1378, 1386, 1389, 1406, 1417, 1459, 1475, 1486, 1490, 1492, 1498, 1504, 1513, 1524, 1773, 2939, 3003, 3012, 3016, 3032, 3038, 3042, 3044, 3062, 3077, 3086, 3089, 3093, 3097, 3124, 3136, 3505
Zero-point energy: 698 kJ/mol
Entropy at 298.15 K (vibrations below 60 cm^-1 counted as 60): 446.6 J/(mol K)
Rotational constants (GHz): 1.239, 0.647, 0.569

C=C[C@H](CF)OC(=O)Cc1ccc(Cl)cc1, C12H12ClFO2:

Harmonic vibrations (cm^-1): 11, 15, 24, 55, 73, 80, 106, 146, 185, 206, 246, 313, 320, 340, 352, 392, 413, 415, 478, 506, 530, 602, 642, 660, 705, 712, 778, 826, 842, 854, 878, 947, 964, 966, 967, 983, 986, 1012, 1037, 1075, 1093, 1119, 1120, 1150, 1157, 1188, 1198, 1224, 1283, 1288, 1305, 1311, 1323, 1327, 1345, 1376, 1435, 1440, 1469, 1482, 1507, 1531, 1623, 1646, 1698, 1796, 3063, 3081, 3102, 3126, 3143, 3150, 3161, 3184, 3184, 3212, 3213, 3247
Zero-point energy: 568 kJ/mol
Entropy at 298.15 K (vibrations below 60 cm^-1 counted as 60): 535.0 J/(mol K)
Rotational constants (GHz): 0.833, 0.211, 0.206

O=C(O)/C=C\[C@]1(NCC[C@H]2CCO[C@@H]3CSCC[C@@H]3C2)CCSC1, C18H29NO3S2:

Harmonic vibrations (cm^-1): 2, 17, 24, 38, 62, 74, 90, 106, 110, 118, 153, 160, 177, 205, 220, 226, 239, 282, 293, 296, 301, 310, 333, 362, 369, 374, 410, 418, 423, 443, 469, 504, 520, 554, 558, 585, 600, 624, 660, 698, 706, 711, 733, 756, 772, 780, 790, 801, 829, 840, 853, 861, 879, 886, 909, 916, 927, 935, 948, 958, 979, 984, 995, 1005, 1016, 1030, 1041, 1058, 1067, 1073, 1082, 1101, 1113, 1126, 1136, 1142, 1148, 1152, 1169, 1175, 1192, 1207, 1214, 1223, 1234, 1247, 1253, 1258, 1260, 1273, 1294, 1298, 1304, 1319, 1322, 1325, 1341, 1345, 1352, 1353, 1363, 1382, 1386, 1392, 1398, 1404, 1406, 1418, 1432, 1457, 1467, 1474, 1477, 1479, 1481, 1485, 1487, 1496, 1499, 1514, 1520, 1527, 1676, 1781, 2942, 2985, 3017, 3020, 3020, 3024, 3026, 3040, 3042, 3051, 3052, 3057, 3058, 3062, 3068, 3072, 3073, 3074, 3084, 3084, 3109, 3120, 3122, 3123, 3134, 3144, 3197, 3528, 3772
Zero-point energy: 1208 kJ/mol
Entropy at 298.15 K (vibrations below 60 cm^-1 counted as 60): 673.4 J/(mol K)
Rotational constants (GHz): 0.345, 0.094, 0.089